Computed geometry (isolated molecules, Å, at the energy minimum)

17
C4H9N3O
C 0.099 1.897 0.462
N 0.296 -1.096 -1.680
H 0.423 2.354 1.399
H 0.174 -2.449 -0.146
C 0.610 -0.386 0.599
H 1.077 0.815 -0.958
H 1.329 -0.800 1.309
H -0.501 0.179 2.390
H -1.471 -0.797 1.279
N -1.168 1.219 0.716
C 0.350 -1.419 -0.451
H -1.589 0.990 -0.179
H -0.002 2.675 -0.290
C -0.715 -0.018 1.339
H 0.014 -1.844 -3.364
N 1.085 0.888 0.051
O -0.011 -2.208 -2.476

Structure: O/N=C/[C@@H]1CNCN1

17
C4H9N3O
N -0.831 0.828 2.403
C 0.118 0.507 0.148
C 0.131 0.475 1.644
H 2.050 -1.239 -1.858
H 1.017 0.123 2.157
H 0.892 -0.026 -2.450
C 1.181 -0.642 -1.591
N 1.441 0.161 -0.388
N 0.058 -1.479 -1.231
H 1.980 0.991 -0.596
H -2.565 1.509 2.298
H -0.225 1.496 -0.168
H 0.398 -2.190 -0.596
C -0.815 -0.571 -0.485
O -1.929 1.254 1.627
H -1.509 -0.089 -1.172
H -1.395 -1.108 0.259

Structure: O/N=C\[C@@H]1CNCN1

44
C18H20N4OS
H 0.475 5.039 0.618
C -3.765 -0.103 3.176
H 1.059 3.130 -0.827
H 3.047 -0.913 -2.960
H -0.918 3.983 0.415
C 3.406 -3.545 -3.648
H 0.222 0.800 -1.755
H -3.931 -0.296 4.227
C -1.640 -1.062 0.295
H 0.931 4.030 2.846
C 2.290 -1.566 -2.550
H 1.974 0.958 -1.974
C 2.331 -2.935 -2.801
C 0.078 4.050 0.858
N 1.427 -3.785 -2.303
C 0.444 -3.300 -1.545
C 0.436 1.271 2.017
C -2.789 -0.794 2.466
H 1.428 1.391 2.458
H -3.438 0.822 -0.406
C 1.196 0.415 -1.433
N -4.415 1.138 1.357
C 0.488 1.570 0.533
H 3.956 -4.288 -3.072
C 1.278 -1.051 -1.752
C -0.740 -1.467 -0.410
C -3.496 0.518 0.630
H -0.520 1.449 0.118
N -4.554 0.829 2.648
C -0.044 3.916 2.369
C -2.635 -0.474 1.128
N -0.492 -4.197 -1.110
H -1.064 -3.934 -0.328
H -2.171 -1.540 2.944
H 1.997 3.070 0.660
H 2.960 -4.057 -4.499
C 0.986 2.980 0.253
C 0.324 -1.929 -1.233
O 1.343 0.587 -0.035
H 0.115 0.241 2.170
H -0.218 -5.161 -1.170
S -0.755 2.329 2.863
H 4.101 -2.792 -4.011
H -0.709 4.676 2.777

Structure: Cc1cc(CO[C@@H]2CCCSC2)c(C#Cc2ccnnc2)c(N)n1

25
C10H12O2S
O 1.465 1.178 -1.425
O -0.558 1.927 -2.037
H 0.265 3.123 0.362
C 0.653 1.228 1.332
H 0.667 2.150 -3.701
H -1.264 -3.804 1.300
C -0.212 1.594 -3.387
H 2.017 -3.022 -0.855
H -1.075 1.867 -3.983
H -1.104 2.023 0.325
C -0.875 -2.795 1.313
H -0.009 0.529 -3.469
C 0.398 1.661 -1.137
C 0.136 -0.186 1.348
C -1.509 -1.807 2.056
H -1.506 0.253 2.659
S 1.037 -3.770 -0.341
C -0.019 2.074 0.251
H 1.729 1.232 1.162
H 1.657 -0.926 0.037
C 0.773 -1.179 0.606
C -1.010 -0.510 2.074
H -2.394 -2.053 2.625
H 0.467 1.693 2.300
C 0.271 -2.479 0.585

Structure: COC(=O)CCc1cccc(S)c1

37
C12H19N3O2S
H -2.818 -1.514 -0.650
C -0.519 1.871 1.227
O -2.868 0.969 0.609
C -1.238 -2.687 -1.540
H -1.176 2.586 1.725
H -0.230 -3.018 -1.273
C 1.649 0.626 1.425
C -1.786 -1.797 -0.428
C 1.861 -0.642 1.938
C 0.729 1.621 2.076
O -1.487 -0.324 2.228
H -0.270 1.123 -1.564
C 2.324 0.869 0.240
N 3.073 -0.053 -0.368
H 2.317 2.787 2.977
H 1.762 3.424 1.429
H 1.392 -0.968 2.858
N 2.622 -1.552 1.324
C -0.364 -0.670 -2.752
H -1.911 0.570 -1.882
C -0.900 0.235 -1.643
H 2.271 1.822 -0.273
S -1.593 0.452 1.020
H 0.770 3.632 2.870
H 0.074 -0.807 -0.018
C 1.439 2.946 2.353
H 0.393 1.189 3.020
N 3.203 -1.253 0.174
H -0.284 2.271 0.240
C -1.190 -1.945 -2.870
H -1.854 -3.583 -1.624
H -2.209 -1.688 -3.175
H -0.776 -2.588 -3.647
H -1.784 -2.321 0.526
H -0.363 -0.125 -3.696
H 0.676 -0.929 -2.532
C -0.936 -0.528 -0.324

Structure: C[C@@H](CS(=O)(=O)C1CCCCC1)c1cnnnc1

17
C7H8N2
C -0.239 0.472 1.136
H 1.856 1.024 -1.414
C -0.680 -0.482 0.013
H -0.303 -1.489 0.233
H 1.932 0.816 1.346
C 2.157 -0.865 -0.569
C 1.118 1.031 0.659
C -3.317 -0.641 -0.324
H -0.969 1.271 1.238
H -4.368 -0.707 -0.459
C -2.124 -0.564 -0.176
N -0.010 0.092 -1.160
H -0.168 -0.051 2.086
H -0.043 -0.528 -1.959
C 1.347 0.367 -0.712
N 2.749 -1.854 -0.461
H 1.062 2.107 0.520

Structure: C#C[C@@H]1CC[C@@H](C#N)N1